Calculated interaction energies (gas phase, molecules kept rigid in the shapes that they have in contact, zero with the same shapes far apart, ±0.004 eV)

**CC(=O)C(Cl)Cl and acetylene (C#C), O···C**

distance (Å)	energy (eV)
2.87	-0.054
3.07	-0.121
3.27	-0.135
3.47	-0.126
3.67	-0.110
3.97	-0.084
4.27	-0.062
4.77	-0.037
5.27	-0.023
6.27	-0.010
7.27	-0.005
9.27	-0.001

**NCO and dimethylamine (CNC), H···N**

distance (Å)	energy (eV)
1.52	-0.138
1.72	-0.339
1.92	-0.382
2.12	-0.359
2.32	-0.312
2.62	-0.238
2.92	-0.176
3.42	-0.108
3.92	-0.068
4.92	-0.031
5.92	-0.016
7.92	-0.006

**O=C(F)C[SiH3] and hydrogen sulfide (S), Si···S**

distance (Å)	energy (eV)
3.71	-0.115
3.91	-0.156
4.11	-0.165
4.31	-0.159
4.51	-0.144
4.81	-0.116
5.11	-0.091
5.61	-0.058
6.11	-0.038
7.11	-0.017
8.11	-0.008
10.11	-0.003

**O[C@@H]1CN1 and acetone (CC(C)=O), H···O**

distance (Å)	energy (eV)
1.46	-0.165
1.66	-0.362
1.86	-0.404
2.06	-0.381
2.26	-0.334
2.56	-0.258
2.86	-0.194
3.36	-0.119
3.86	-0.075
4.86	-0.033
5.86	-0.016
7.86	-0.006

**COC#[N+][O-] and methanol (CO), N···O**

distance (Å)	energy (eV)
2.49	-0.149
2.69	-0.293
2.89	-0.324
3.09	-0.308
3.29	-0.274
3.59	-0.219
3.89	-0.170
4.39	-0.112
4.89	-0.075
5.89	-0.038
6.89	-0.021
8.89	-0.009

**CO[C@@H](C)N=O and dimethyl ether (COC), N···O**

distance (Å)	energy (eV)
2.57	-0.114
2.77	-0.182
2.97	-0.198
3.17	-0.189
3.37	-0.169
3.67	-0.136
3.97	-0.106
4.47	-0.069
4.97	-0.046
5.97	-0.022
6.97	-0.012
8.97	-0.004